Reaction enthalpies from bond strengths (calculated, gas phase, 298.15 K, bond dissociation enthalpies in kJ/mol, machine-learned potential, ±2 kJ/mol)

NCNCF + S -> NS + CNCF: ΔH 55.3 kJ/mol
  broken: N-C in NCNCF 349.6, S-H in S 380.5
  formed: N-S in NS 278.6, C-H in CNCF 396.2

CC(=O)NCC(Cl)B(O)O + [H][H] -> CC(Cl)B(O)O + CC(N)=O: ΔH -48.8 kJ/mol
  broken: C-N in CC(=O)NCC(Cl)B(O)O 407.5, H-H in [H][H] 435.4
  formed: C-H in CC(Cl)B(O)O 424.8, N-H in CC(N)=O 466.9

C=C(C)C(O)(C#N)CO + O -> C=C(C)O + N#CC(O)CO: ΔH 36.5 kJ/mol
  broken: C-C in C=C(C)C(O)(C#N)CO 366.7, O-H in O 496.4
  formed: C-O in C=C(C)O 458.8, C-H in N#CC(O)CO 367.8

N#Cc1cc(C2CC2)oc1F + O -> N#CO + Fc1ccc(C2CC2)o1: ΔH 86.5 kJ/mol
  broken: C-C in N#Cc1cc(C2CC2)oc1F 590.5, O-H in O 496.4
  formed: C-O in N#CO 491.9, C-H in Fc1ccc(C2CC2)o1 508.5